Bond dissociation enthalpy by substituent, calculated (isolated molecules, 298.15 K, ±0.5 kcal/mol)

substituent: molecule | product | bond dissociation enthalpy (kcal/mol)
phenyl: CC(=O)c1ccc(-c2ccccc2)s1 | CC(=O)c1c[c]c(-c2ccccc2)s1 + [H] | 115.1
cyclopropyl: CC(=O)c1ccc(C2CC2)s1 | CC(=O)c1c[c]c(C2CC2)s1 + [H] | 115.2
aminomethyl: CC(=O)c1ccc(CN)s1 | CC(=O)c1c[c]c(CN)s1 + [H] | 115.3
hydroxymethyl: CC(=O)c1ccc(CO)s1 | CC(=O)c1c[c]c(CO)s1 + [H] | 115.4
2-thienyl: CC(=O)c1ccc(-c2cccs2)s1 | CC(=O)c1c[c]c(-c2cccs2)s1 + [H] | 115.6
H: 2-acetylthiophene (CC(=O)c1cccs1) | CC(=O)c1c[c]cs1 + [H] | 115.6
vinyl: C=Cc1ccc(C(C)=O)s1 | C=Cc1[c]cc(C(C)=O)s1 + [H] | 115.7
oxiranyl: CC(=O)c1ccc(C2CO2)s1 | CC(=O)c1c[c]c(C2CO2)s1 + [H] | 116.2
mercapto: CC(=O)c1ccc(S)s1 | CC(=O)c1c[c]c(S)s1 + [H] | 116.3
hydroxy: CC(=O)c1ccc(O)s1 | CC(=O)c1c[c]c(O)s1 + [H] | 116.4
ethynyl: C#Cc1ccc(C(C)=O)s1 | C#Cc1[c]cc(C(C)=O)s1 + [H] | 116.6
trifluoromethyl: CC(=O)c1ccc(C(F)(F)F)s1 | CC(=O)c1c[c]c(C(F)(F)F)s1 + [H] | 117.0
cyano: CC(=O)c1ccc(C#N)s1 | CC(=O)c1c[c]c(C#N)s1 + [H] | 117.1
methylsulfonyl: CC(=O)c1ccc(S(C)(=O)=O)s1 | CC(=O)c1c[c]c(S(C)(=O)=O)s1 + [H] | 117.3

trimethylsilyl: COCC(CC=O)[Si](C)(C)C | [CH2]C(COC)[Si](C)(C)C + [CH]=O | 82.2
methylthio: COCC(CC=O)SC | [CH2]C(COC)SC + [CH]=O | 83.2
methoxy: COCC(CC=O)OC | [CH2]C(COC)OC + [CH]=O | 83.6
4-methoxyphenyl: COCC(CC=O)c1ccc(OC)cc1 | [CH2]C(COC)c1ccc(OC)cc1 + [CH]=O | 83.8
4-nitrophenyl: COCC(CC=O)c1ccc([N+](=O)[O-])cc1 | [CH2]C(COC)c1ccc([N+](=O)[O-])cc1 + [CH]=O | 84.0
allyl: C=CCC(CC=O)COC | [CH2]C(CC=C)COC + [CH]=O | 84.5
H: COCCCC=O | [CH2]CCOC + [CH]=O | 84.6